## Proton affinities (calculated, isolated molecules, 298.15 K, ±0.5 kcal/mol)

### CC(O)C=CC(=O)Cl

ion formed: atom, proton affinity (kcal/mol)
- CC(O)C=CC(=[OH+])Cl: O, 190.1

### CC(O)C=CC(=O)P(C)C

- CC(O)C=CC(=O)[PH+](C)C: P, 222.7
- CC(O)C=CC(=[OH+])P(C)C: O, 218.1

### CCC(=O)C=CC(O)C=O

- CCC(=[OH+])C=CC(O)C=O: O, 208.8

### CCC(O)C=CC(=O)C(C)=O

- CCC(O)C=CC(=[OH+])C(C)=O: O, 206.7
- CCC(O)C=CC(=O)C(C)=[OH+]: O, 201.9

### CCC(O)C=CC(=O)NC(C)=O

- CCC(O)C=CC(=O)NC(C)=[OH+]: O, 218.0

### CN(C)C(=O)C=CC(O)C(=O)O

- CN(C)C(=[OH+])C=CC(O)C(=O)O: O, 215.3

### CN(C)C(=O)C=CCO

- CN(C)C(=[OH+])C=CCO: O, 222.9

### CN(C)C(O)C=CC(=O)c1ccc(F)cc1

- C[NH+](C)C(O)C=CC(=O)c1ccc(F)cc1: N, 236.7